Calculated forces (eV/Å, ±0.009) and positions (Å), distorted molecules. Atoms in the order of the SMILES, hydrogens last

CCC(=O)NCCc1ccccc1:

Energy above the relaxed shape: 1.421 eV

28
forces, positions
C -0.008 -0.004 -0.001 -1.629 -3.776 1.039
C -0.007 -0.016 -0.039 -1.431 -2.295 0.756
C 0.069 -0.019 -0.001 -0.259 -2.052 -0.173
O -0.062 0.033 0.001 0.750 -2.738 -0.151
N -0.039 -0.001 0.015 -0.399 -1.003 -1.027
C 0.022 0.018 0.013 0.722 -0.529 -1.812
C -0.032 0.000 -0.029 1.740 0.258 -0.979
C 0.012 0.023 -0.010 1.110 1.439 -0.297
C 0.265 -0.923 0.294 0.684 1.353 1.028
C 1.360 -4.681 1.404 0.045 2.426 1.643
C -5.477 9.245 5.264 -0.078 3.436 0.842
C 1.970 -0.942 -4.562 0.245 3.702 -0.384
C 0.392 -0.183 -0.931 0.883 2.628 -0.994
H -0.001 0.001 -0.004 -0.706 -4.212 1.409
H 0.009 0.004 0.008 -1.911 -4.309 0.132
H 0.000 0.002 -0.002 -2.413 -3.924 1.780
H 0.004 -0.006 0.002 -2.336 -1.847 0.343
H 0.005 0.014 0.029 -1.208 -1.763 1.683
H 0.027 -0.015 -0.003 -1.180 -0.387 -0.887
H -0.001 0.003 -0.005 0.326 0.096 -2.611
H 0.002 -0.013 -0.007 1.208 -1.394 -2.257
H 0.001 -0.006 0.001 2.544 0.587 -1.640
H 0.011 -0.010 0.010 2.172 -0.418 -0.242
H 0.063 -0.113 -0.055 0.863 0.441 1.582
H -0.074 0.366 -0.205 -0.274 2.344 2.673
H 1.581 -2.685 -1.534 -0.670 4.439 1.415
H -0.144 0.012 0.388 0.085 4.617 -0.937
H 0.055 -0.103 -0.043 1.215 2.713 -2.022

O=[N+]([O-])COCOCC(F)F:

Energy above the relaxed shape: 0.942 eV

18
forces, positions
O 0.314 0.713 0.300 1.703 1.786 -1.812
N -0.826 6.414 0.467 0.774 1.014 -1.640
O -0.068 -7.317 -0.993 0.788 -0.097 -1.862
C 2.501 -0.680 2.456 -0.598 1.709 -1.283
O -0.105 0.445 -2.134 -1.473 0.829 -0.707
C 3.191 2.320 0.809 -1.374 0.707 0.645
O 0.282 -1.482 -0.701 -0.188 0.130 1.089
C 0.871 0.142 -0.223 -0.145 -1.290 0.809
C -0.379 1.708 -0.218 1.293 -1.784 0.978
F -0.382 -0.543 -2.218 1.728 -1.562 2.304
F 0.401 -0.314 0.487 1.260 -3.098 0.702
H -1.035 0.684 -1.778 -0.892 2.044 -2.212
H -0.849 -0.164 -0.143 -0.183 2.502 -0.635
H -0.241 0.182 -0.011 -1.349 1.686 1.122
H -3.222 -2.162 1.190 -2.169 0.181 0.934
H 0.148 0.720 0.707 -0.444 -1.591 -0.224
H -0.613 -0.145 0.535 -0.735 -1.842 1.512
H 0.011 -0.518 1.467 1.921 -1.271 0.191

CC[C@H](O)CC(=O)CC(N)=O:

Energy above the relaxed shape: 1.435 eV

24
forces, positions
C 1.822 1.531 -1.769 -0.732 -2.337 -2.970
C 1.992 -3.372 -1.699 0.246 -1.774 -1.891
C -2.730 -0.242 0.931 -0.269 -0.630 -1.164
O -1.281 1.224 1.711 -0.428 0.425 -2.096
C 0.529 -1.336 3.016 0.620 -0.208 -0.065
C -5.427 1.957 -2.996 0.171 0.945 0.771
O 3.500 -2.198 0.589 -0.964 1.541 0.526
C 1.690 0.193 3.704 1.025 1.467 1.770
C 0.493 -1.995 -1.686 0.350 1.691 3.215
N -0.099 0.811 5.188 -0.828 2.306 3.156
O 0.228 0.716 0.055 0.849 1.185 4.198
H -1.491 -0.197 0.594 -1.609 -2.686 -2.515
H -0.125 0.815 0.305 -0.293 -3.224 -3.485
H 0.237 -1.673 1.583 -0.952 -1.508 -3.771
H -0.974 -0.100 0.536 1.213 -1.495 -2.413
H -0.657 1.558 -0.651 0.559 -2.667 -1.222
H 1.473 0.808 -0.845 -1.294 -0.960 -0.690
H 0.779 -0.675 -1.375 -0.915 1.085 -1.514
H -0.123 1.605 -1.875 0.782 -1.077 0.748
H 0.764 -0.119 -0.110 1.576 0.082 -0.463
H 0.002 0.565 -0.606 1.445 2.429 1.543
H -0.226 0.135 0.061 1.878 0.803 1.951
H 0.918 -0.195 -1.981 -1.320 2.383 4.097
H -1.292 0.184 -2.680 -1.362 2.322 2.367

CP(C)(=O)c1cccc(C=O)c1:

Energy above the relaxed shape: 0.864 eV

23
forces, positions
C 5.618 1.837 2.905 1.351 -1.498 -1.886
P -1.376 -0.473 0.364 0.486 -1.853 -0.417
C -0.369 -0.122 0.518 -1.102 -2.275 -1.153
O 0.179 0.144 -0.160 1.037 -2.885 0.482
C 0.142 0.019 -0.105 0.200 -0.286 0.441
C 0.020 -0.051 0.000 0.499 -0.232 1.807
C -0.010 0.022 -0.005 0.299 0.940 2.526
C 0.006 -0.051 -0.017 -0.200 2.067 1.884
C -0.001 0.011 0.002 -0.502 2.020 0.524
C -0.017 -0.004 -0.008 -1.033 3.224 -0.150
O 0.011 0.003 0.015 -1.329 3.270 -1.323
C 0.000 0.006 -0.025 -0.302 0.843 -0.196
H -0.098 -1.515 -1.195 1.685 -2.324 -2.422
H -1.012 1.184 -1.190 1.112 -0.640 -2.418
H -3.018 -1.012 -1.044 2.512 -1.111 -1.429
H 0.033 0.002 0.001 -0.977 -3.168 -1.763
H 0.027 0.015 0.001 -1.485 -1.463 -1.769
H -0.135 -0.042 -0.065 -1.810 -2.488 -0.355
H 0.002 0.020 -0.008 0.889 -1.122 2.283
H -0.003 -0.007 -0.001 0.535 0.975 3.580
H -0.002 0.026 0.014 -0.359 2.986 2.433
H 0.004 -0.009 -0.006 -1.152 4.110 0.498
H 0.001 -0.002 0.009 -0.549 0.846 -1.251